**Conformers, calculated (gas phase, atoms numbered as in the SMILES, hydrogens last, ±0.4 kJ/mol)**

**C/N=C(\CCl)c1ccco1**

conformer	shape	energy above the lowest (kJ/mol)
1	N2-C3-C4-Cl5 89°; N2-C3-C6-C7 -6°	0.00
2	N2-C3-C4-Cl5 91°; N2-C3-C6-C7 -176°	4.90

18
C/N=C(\CCl)c1ccco1 conformer 1, 0.00 kJ/mol
C -1.00 -2.11 1.70
N -0.74 -0.74 1.27
C -0.05 -0.54 0.22
C 0.58 -1.62 -0.63
Cl -0.59 -2.15 -1.89
C 0.16 0.84 -0.20
C -0.35 2.02 0.25
C 0.22 3.04 -0.58
C 1.02 2.40 -1.46
O 1.00 1.06 -1.25
H -0.14 -2.50 2.24
H -1.85 -2.11 2.37
H -1.22 -2.78 0.86
H 1.45 -1.25 -1.15
H 0.83 -2.49 -0.04
H -1.04 2.13 1.07
H 0.05 4.10 -0.52
H 1.65 2.73 -2.27

18
C/N=C(\CCl)c1ccco1 conformer 2, 4.90 kJ/mol
C 2.49 -0.65 1.37
N 1.45 0.23 0.88
C 0.51 -0.26 0.17
C 0.41 -1.70 -0.25
Cl -0.53 -2.64 0.94
C -0.57 0.60 -0.29
C -1.71 0.33 -1.00
C -2.41 1.57 -1.11
C -1.64 2.49 -0.47
O -0.52 1.92 0.03
H 3.04 -0.13 2.16
H 3.20 -0.89 0.57
H 2.10 -1.58 1.78
H 1.39 -2.16 -0.32
H -0.09 -1.81 -1.21
H -2.02 -0.63 -1.37
H -3.35 1.75 -1.60
H -1.75 3.54 -0.30

**C/N=C(\CF)C1CC1**

conformer	shape	energy above the lowest (kJ/mol)
1	N2-C3-C4-F5 178°; N2-C3-C6-C7 -31°	0.00
2	N2-C3-C4-F5 -56°; N2-C3-C6-C7 39°	5.10

18
C/N=C(\CF)C1CC1 conformer 1, 0.00 kJ/mol
C -1.58 -1.43 1.14
N -0.46 -1.02 0.31
C -0.20 0.22 0.21
C -1.02 1.26 0.93
F -0.55 2.54 0.71
C 0.93 0.68 -0.64
C 2.12 -0.24 -0.78
C 1.19 -0.07 -1.93
H -1.66 -2.51 1.11
H -1.44 -1.13 2.18
H -2.53 -1.01 0.79
H -2.06 1.23 0.58
H -1.01 1.08 2.00
H 1.11 1.74 -0.64
H 2.06 -1.17 -0.23
H 3.09 0.23 -0.83
H 1.51 0.51 -2.78
H 0.51 -0.89 -2.13

18
C/N=C(\CF)C1CC1 conformer 2, 5.10 kJ/mol
C 1.93 0.27 -1.43
N 0.90 0.54 -0.45
C 0.06 -0.36 -0.13
C 0.04 -1.75 -0.73
F -0.05 -1.68 -2.11
C -0.98 -0.05 0.88
C -1.62 1.32 0.85
C -0.68 0.97 1.95
H 2.82 0.84 -1.17
H 1.59 0.61 -2.41
H 2.20 -0.79 -1.52
H 0.95 -2.29 -0.48
H -0.82 -2.31 -0.37
H -1.63 -0.87 1.15
H -2.68 1.39 1.06
H -1.24 1.98 0.08
H 0.30 1.40 1.91
H -1.09 0.78 2.93

**C/N=C(/CF)C1CCC1**

conformer	shape	energy above the lowest (kJ/mol)
1	N2-C3-C4-F5 -122°; N2-C3-C6-C7 -165°	0.00
2	N2-C3-C4-F5 -124°; N2-C3-C6-C7 -177°	5.45
3	N2-C3-C4-F5 9°; N2-C3-C6-C7 64°	11.23
4	N2-C3-C4-F5 -5°; N2-C3-C6-C7 179°	17.49
5	N2-C3-C4-F5 -141°; N2-C3-C6-C7 -13°	21.44

**C/N=C(\CF)C1CCC1**

conformer	shape	energy above the lowest (kJ/mol)
1	N2-C3-C4-F5 -179°; N2-C3-C6-C7 -106°	0.00
2	N2-C3-C4-F5 -180°; N2-C3-C6-C7 -101°	2.19
3	N2-C3-C4-F5 -61°; N2-C3-C6-C7 -112°	5.00
4	N2-C3-C4-F5 -58°; N2-C3-C6-C7 -107°	6.56
5	N2-C3-C4-F5 -179°; N2-C3-C6-C7 -125°	8.32

**C/N=C(\CF)CC(=O)OC**

conformer	shape	energy above the lowest (kJ/mol)
1	N2-C3-C4-F5 -167°; N2-C3-C6-C7 -117°; C3-C6-C7-O8 12°; C6-C7-O9-C10 -179°	0.00
2	N2-C3-C4-F5 167°; N2-C3-C6-C7 114°; C3-C6-C7-O8 -5°; C6-C7-O9-C10 179°	0.02
3	N2-C3-C4-F5 -175°; N2-C3-C6-C7 -120°; C3-C6-C7-O8 -161°; C6-C7-O9-C10 179°	4.12

**C/N=C(/CF)CC(N)=O**

conformer	shape	energy above the lowest (kJ/mol)
1	N2-C3-C4-F5 -135°; N2-C3-C6-C7 73°; C3-C6-C7-N8 69°; C6-C7-N8-H17 -174°	0.00
2	N2-C3-C4-F5 159°; N2-C3-C6-C7 101°; C3-C6-C7-N8 82°; C6-C7-N8-H17 1°	4.28
3	N2-C3-C4-F5 -135°; N2-C3-C6-C7 -88°; C3-C6-C7-N8 163°; C6-C7-N8-H17 6°	8.57
4	N2-C3-C4-F5 138°; N2-C3-C6-C7 94°; C3-C6-C7-N8 171°; C6-C7-N8-H17 -176°	8.84

18
C/N=C(/CF)CC(N)=O conformer 1, 0.00 kJ/mol
C 2.28 -0.42 -0.22
N 1.08 -1.16 -0.54
C -0.03 -0.86 0.01
C -1.21 -1.72 -0.35
F -2.32 -0.91 -0.62
C -0.29 0.25 1.01
C -0.25 1.63 0.36
N -1.28 1.88 -0.48
O 0.64 2.43 0.59
H 2.58 0.14 -1.12
H 2.19 0.30 0.60
H 3.08 -1.13 -0.01
H -1.49 -2.37 0.48
H -0.99 -2.31 -1.24
H -1.26 0.10 1.47
H 0.47 0.25 1.79
H -1.26 2.74 -1.00
H -1.94 1.16 -0.73

18
C/N=C(/CF)CC(N)=O conformer 2, 4.28 kJ/mol
C -1.03 1.00 2.10
N -0.82 1.44 0.72
C -0.02 0.81 -0.02
C 0.03 1.26 -1.46
F 1.22 0.88 -2.07
C 0.83 -0.38 0.36
C 0.19 -1.67 -0.13
N 0.43 -1.96 -1.44
O -0.50 -2.36 0.59
H -0.16 1.25 2.71
H -1.20 -0.08 2.16
H -1.89 1.52 2.51
H -0.78 0.80 -2.03
H -0.05 2.35 -1.51
H 1.82 -0.26 -0.08
H 0.92 -0.46 1.44
H 0.99 -1.37 -2.01
H 0.00 -2.78 -1.83

18
C/N=C(/CF)CC(N)=O conformer 3, 8.57 kJ/mol
C 0.26 -2.23 -0.36
N -1.00 -1.51 -0.26
C -0.97 -0.24 -0.30
C -2.26 0.49 -0.08
F -2.40 1.51 -1.01
C 0.26 0.61 -0.48
C 0.92 0.91 0.85
N 2.21 1.34 0.76
O 0.35 0.79 1.91
H 0.09 -3.27 -0.07
H 0.62 -2.23 -1.39
H 1.03 -1.82 0.29
H -3.09 -0.20 -0.18
H -2.26 0.95 0.91
H 0.97 0.13 -1.15
H -0.03 1.56 -0.94
H 2.64 1.54 -0.12
H 2.66 1.66 1.60

18
C/N=C(/CF)CC(N)=O conformer 4, 8.84 kJ/mol
C -0.43 2.27 0.67
N 0.25 1.22 1.42
C 0.17 0.03 0.99
C 0.99 -1.01 1.70
F 0.25 -2.17 1.88
C -0.61 -0.45 -0.21
C 0.28 -0.50 -1.45
N -0.30 -1.10 -2.53
O 1.39 -0.02 -1.48
H -1.51 2.18 0.75
H -0.15 2.26 -0.38
H -0.15 3.23 1.09
H 1.86 -1.26 1.10
H 1.30 -0.63 2.67
H -1.01 -1.44 -0.01
H -1.45 0.21 -0.42
H 0.26 -1.22 -3.35
H -1.16 -1.60 -2.44